Conformers, calculated (isolated molecules, atoms numbered as in the SMILES, hydrogens last, from a machine-learned potential, ±0.4 kJ/mol)

**CC[SiH2]OCN(C)C**

{"conformer": "1", "shape": "C1-C2-Si3-O4 59°; C2-Si3-O4-C5 -178°; Si3-O4-C5-N6 180°; O4-C5-N6-C7 -64°", "energy_above_the_lowest_kj_per_mol": 0.0}
{"conformer": "2", "shape": "C1-C2-Si3-O4 58°; C2-Si3-O4-C5 -97°; Si3-O4-C5-N6 -117°; O4-C5-N6-C7 -62°", "energy_above_the_lowest_kj_per_mol": 1.0}
{"conformer": "3", "shape": "C1-C2-Si3-O4 180°; C2-Si3-O4-C5 179°; Si3-O4-C5-N6 -180°; O4-C5-N6-C7 -64°", "energy_above_the_lowest_kj_per_mol": 1.2}
{"conformer": "4", "shape": "C1-C2-Si3-O4 -55°; C2-Si3-O4-C5 -62°; Si3-O4-C5-N6 171°; O4-C5-N6-C7 63°", "energy_above_the_lowest_kj_per_mol": 1.5}
{"conformer": "5", "shape": "C1-C2-Si3-O4 -178°; C2-Si3-O4-C5 -65°; Si3-O4-C5-N6 179°; O4-C5-N6-C7 64°", "energy_above_the_lowest_kj_per_mol": 2.9}

**CC[SiH2]OCNC(C)=O**

{"conformer": "1", "shape": "C1-C2-Si3-O4 -57°; C2-Si3-O4-C5 -65°; Si3-O4-C5-N6 86°; O4-C5-N6-C7 68°; C5-N6-C7-C8 18°", "energy_above_the_lowest_kj_per_mol": 0.0}
{"conformer": "2", "shape": "C1-C2-Si3-O4 59°; C2-Si3-O4-C5 -177°; Si3-O4-C5-N6 -178°; O4-C5-N6-C7 -72°; C5-N6-C7-C8 -18°", "energy_above_the_lowest_kj_per_mol": 1.9}
{"conformer": "3", "shape": "C1-C2-Si3-O4 -60°; C2-Si3-O4-C5 -179°; Si3-O4-C5-N6 177°; O4-C5-N6-C7 74°; C5-N6-C7-C8 18°", "energy_above_the_lowest_kj_per_mol": 2.0}
{"conformer": "4", "shape": "C1-C2-Si3-O4 59°; C2-Si3-O4-C5 -92°; Si3-O4-C5-N6 -172°; O4-C5-N6-C7 -72°; C5-N6-C7-C8 -17°", "energy_above_the_lowest_kj_per_mol": 5.2}
{"conformer": "5", "shape": "C1-C2-Si3-O4 60°; C2-Si3-O4-C5 -178°; Si3-O4-C5-N6 180°; O4-C5-N6-C7 179°; C5-N6-C7-C8 -180°", "energy_above_the_lowest_kj_per_mol": 5.7}